Relaxed molecules, computed positions (Å). Atoms in the order of the SMILES, hydrogens last

# CC(C)(C)CSCC#N

Triple bond: C8#N9

Positions:
C1 2.123 0.459 0.160
C2 0.710 0.386 -0.420
C3 0.577 1.379 -1.570
C4 0.447 -1.027 -0.930
C5 -0.255 0.759 0.712
S6 -2.028 0.698 0.345
C7 -2.448 -1.008 0.794
C8 -2.021 -1.351 2.146
N9 -1.632 -1.610 3.204
H10 2.328 1.452 0.564
H11 2.862 0.251 -0.614
H12 2.254 -0.269 0.961
H13 1.268 1.124 -2.374
H14 -0.434 1.372 -1.976
H15 0.807 2.392 -1.237
H16 -0.527 -1.088 -1.418
H17 1.202 -1.308 -1.665
H18 0.483 -1.754 -0.117
H19 -0.079 1.795 1.007
H20 -0.078 0.143 1.596
H21 -2.022 -1.724 0.096
H22 -3.533 -1.070 0.731

# CC(C)C1=C[C@@H]1[N+](=O)[O-]

Double bonds: C4=C5, N7=O8

Positions:
C1 0.667 -0.792 -1.971
C2 -0.290 -0.057 -1.041
C3 -1.337 -0.994 -0.441
C4 0.460 0.619 0.041
C5 1.548 0.934 0.669
C6 0.291 1.399 1.291
N7 -0.209 0.666 2.498
O8 0.101 -0.507 2.630
O9 -0.909 1.306 3.268
H10 1.393 -0.111 -2.412
H11 1.208 -1.561 -1.420
H12 0.115 -1.274 -2.777
H13 -0.811 0.724 -1.602
H14 -2.014 -0.458 0.223
H15 -1.924 -1.450 -1.236
H16 -0.854 -1.783 0.135
H17 2.613 0.917 0.788
H18 -0.046 2.424 1.358

# C=C[C@@H](N/C=C\N)C(=O)OC

Double bonds: C1=C2, C5=C6, C8=O9

Positions:
C1 2.238 -0.390 0.778
C2 1.672 -0.341 -0.424
C3 0.174 -0.295 -0.657
N4 -0.665 -0.484 0.497
C5 -0.591 -1.720 1.158
C6 -1.153 -1.914 2.356
N7 -1.781 -0.866 3.060
C8 -0.144 1.066 -1.250
O9 -0.613 1.987 -0.636
O10 0.214 1.125 -2.539
C11 0.031 2.413 -3.144
H12 3.313 -0.405 0.881
H13 1.647 -0.428 1.683
H14 2.283 -0.314 -1.319
H15 -0.082 -1.047 -1.407
H16 -0.641 0.317 1.114
H17 -0.097 -2.527 0.640
H18 -1.084 -2.872 2.846
H19 -2.325 -0.269 2.451
H20 -2.367 -1.196 3.809
H21 0.618 3.162 -2.617
H22 -1.017 2.696 -3.114
H23 0.372 2.305 -4.166